Conformers (computed, isolated molecules, atoms numbered as in the SMILES, hydrogens last, ±0.1 kcal/mol):

C=CCC/N=C/OC

conformer: shape | relative energy (kcal/mol)
- 1: C1-C2-C3-C4 116°; C2-C3-C4-N5 64°; C3-C4-N5-C6 -118°; N5-C6-O7-C8 0° | 0.00
- 2: C1-C2-C3-C4 -112°; C2-C3-C4-N5 69°; C3-C4-N5-C6 -113°; N5-C6-O7-C8 -1° | 0.09
- 3: C1-C2-C3-C4 -117°; C2-C3-C4-N5 179°; C3-C4-N5-C6 119°; N5-C6-O7-C8 0° | 0.32
- 4: C1-C2-C3-C4 -122°; C2-C3-C4-N5 -62°; C3-C4-N5-C6 -124°; N5-C6-O7-C8 0° | 0.38
- 5: C1-C2-C3-C4 0°; C2-C3-C4-N5 177°; C3-C4-N5-C6 120°; N5-C6-O7-C8 0° | 0.64

19
C=CCC/N=C/OC conformer 1, 0.00 kcal/mol
C -2.518 -1.781 -0.609
C -1.754 -0.757 -0.230
C -1.255 -0.545 1.164
C 0.269 -0.623 1.253
N 0.879 0.456 0.498
C 1.614 0.119 -0.472
O 2.235 0.991 -1.276
C 2.014 2.364 -0.955
H -2.837 -1.895 -1.635
H -2.846 -2.531 0.100
H -1.445 -0.026 -0.969
H -1.563 0.439 1.523
H -1.690 -1.294 1.828
H 0.604 -1.609 0.907
H 0.567 -0.514 2.296
H 1.831 -0.906 -0.774
H 2.579 2.930 -1.688
H 0.954 2.603 -1.015
H 2.362 2.579 0.053

19
C=CCC/N=C/OC conformer 2, 0.09 kcal/mol
C 0.597 1.367 -2.038
C 1.070 1.610 -0.817
C 1.844 0.629 0.004
C 1.058 0.156 1.229
N -0.056 -0.677 0.821
C -1.211 -0.209 1.020
O -2.342 -0.837 0.675
C -2.156 -2.097 0.031
H 0.769 0.416 -2.523
H 0.027 2.108 -2.581
H 0.868 2.573 -0.356
H 2.106 -0.240 -0.600
H 2.773 1.089 0.351
H 1.713 -0.442 1.862
H 0.731 1.025 1.815
H -1.432 0.747 1.493
H -3.152 -2.460 -0.193
H -1.631 -2.786 0.689
H -1.575 -1.973 -0.881

19
C=CCC/N=C/OC conformer 3, 0.32 kcal/mol
C 1.440 3.401 0.468
C 1.675 2.127 0.161
C 0.631 1.162 -0.305
C 0.450 0.006 0.675
N -0.586 -0.896 0.205
C -0.230 -2.083 -0.034
O -1.056 -3.033 -0.489
C -2.401 -2.606 -0.704
H 0.447 3.823 0.377
H 2.229 4.054 0.812
H 2.683 1.739 0.265
H 0.911 0.746 -1.276
H -0.324 1.671 -0.433
H 1.410 -0.508 0.821
H 0.143 0.408 1.641
H 0.777 -2.480 0.099
H -2.931 -3.481 -1.064
H -2.431 -1.806 -1.441
H -2.837 -2.243 0.223

19
C=CCC/N=C/OC conformer 4, 0.38 kcal/mol
C -3.262 0.491 0.546
C -1.978 0.531 0.192
C -1.401 -0.246 -0.949
C -0.268 -1.173 -0.515
N 0.835 -0.408 0.042
C 1.962 -0.573 -0.501
O 3.077 0.060 -0.115
C 2.909 0.959 0.981
H -3.975 -0.117 0.002
H -3.635 1.063 1.382
H -1.284 1.141 0.757
H -2.185 -0.838 -1.424
H -1.006 0.441 -1.703
H 0.051 -1.786 -1.367
H -0.639 -1.846 0.260
H 2.169 -1.243 -1.336
H 3.892 1.375 1.170
H 2.538 0.427 1.855
H 2.200 1.743 0.723

O=Cc1nc(C(=O)C(F)F)cn1[C@H](O)[C@@H]1CCOC1

- 1: O1-C2-C3-N4 173°; N4-C5-C6-O7 173°; C5-C6-C8-F9 171°; C11-N12-C13-O14 -124°; N12-C13-O14-H24 -69°; hydrogen bond O14-H···O1 1.89 Å | 0.00
- 2: O1-C2-C3-N4 173°; N4-C5-C6-O7 -179°; C5-C6-C8-F9 -59°; C11-N12-C13-O14 -125°; N12-C13-O14-H24 -69°; hydrogen bond O14-H···O1 1.89 Å | 0.23
- 3: O1-C2-C3-N4 173°; N4-C5-C6-O7 6°; C5-C6-C8-F9 -163°; C11-N12-C13-O14 -125°; N12-C13-O14-H24 -69°; hydrogen bond O14-H···O1 1.90 Å | 2.74
- 4: O1-C2-C3-N4 176°; N4-C5-C6-O7 173°; C5-C6-C8-F9 167°; C11-N12-C13-O14 -139°; N12-C13-O14-H24 -60°; hydrogen bond O14-H···O1 1.79 Å | 3.32
- 5: O1-C2-C3-N4 178°; N4-C5-C6-O7 -173°; C5-C6-C8-F9 73°; C11-N12-C13-O14 -135°; N12-C13-O14-H24 -65°; hydrogen bond O14-H···O1 1.81 Å | 3.48

O/N=C/[C@H]1CCC[C@H](NC[C@H]2CCc3c[nH]nc3C2)C1

- 1: H21-O1-N2-C3 -180°; N2-C3-C4-C5 -132°; C7-C8-N9-C10 163°; C8-N9-C10-C11 -176°; N9-C10-C11-C12 180°; C3 on C4 axial; N9 on C8 equatorial | 0.00
- 2: H21-O1-N2-C3 -180°; N2-C3-C4-C5 -133°; C7-C8-N9-C10 161°; C8-N9-C10-C11 178°; N9-C10-C11-C12 169°; C3 on C4 axial; N9 on C8 equatorial | 0.21
- 3: H21-O1-N2-C3 -180°; N2-C3-C4-C5 8°; C7-C8-N9-C10 162°; C8-N9-C10-C11 -175°; N9-C10-C11-C12 68°; C3 on C4 axial; N9 on C8 equatorial | 0.28
- 4: H21-O1-N2-C3 -180°; N2-C3-C4-C5 8°; C7-C8-N9-C10 65°; C8-N9-C10-C11 173°; N9-C10-C11-C12 68°; C3 on C4 axial; N9 on C8 equatorial | 0.60
- 5: H21-O1-N2-C3 -180°; N2-C3-C4-C5 118°; C7-C8-N9-C10 59°; C8-N9-C10-C11 167°; N9-C10-C11-C12 63°; C3 on C4 axial; N9 on C8 equatorial | 1.16

O/N=C/[C@H]1CCC[C@H](NC[C@@H]2CCc3c[nH]nc3C2)C1

- 1: H21-O1-N2-C3 180°; N2-C3-C4-C5 121°; C7-C8-N9-C10 160°; C8-N9-C10-C11 175°; N9-C10-C11-C12 -68°; C3 on C4 axial; N9 on C8 equatorial | 0.00
- 2: H21-O1-N2-C3 180°; N2-C3-C4-C5 116°; C7-C8-N9-C10 58°; C8-N9-C10-C11 175°; N9-C10-C11-C12 -172°; C3 on C4 equatorial; N9 on C8 axial | 0.34
- 3: H21-O1-N2-C3 180°; N2-C3-C4-C5 -120°; C7-C8-N9-C10 60°; C8-N9-C10-C11 70°; N9-C10-C11-C12 -96°; C3 on C4 equatorial; N9 on C8 axial | 3.20
- 4: H21-O1-N2-C3 -180°; N2-C3-C4-C5 9°; C7-C8-N9-C10 -89°; C8-N9-C10-C11 77°; N9-C10-C11-C12 175°; C3 on C4 axial; N9 on C8 equatorial | 3.26

O/N=C\[C@H]1CCC[C@H](NC[C@H]2CCc3c[nH]nc3C2)C1

- 1: H21-O1-N2-C3 -178°; N2-C3-C4-C5 154°; C7-C8-N9-C10 -63°; C8-N9-C10-C11 -178°; N9-C10-C11-C12 72°; C3 on C4 equatorial; N9 on C8 axial | 0.00
- 2: H21-O1-N2-C3 -179°; N2-C3-C4-C5 159°; C7-C8-N9-C10 67°; C8-N9-C10-C11 178°; N9-C10-C11-C12 176° | 0.04
- 3: H21-O1-N2-C3 180°; N2-C3-C4-C5 122°; C7-C8-N9-C10 56°; C8-N9-C10-C11 176°; N9-C10-C11-C12 178° | 0.87
- 4: H21-O1-N2-C3 -180°; N2-C3-C4-C5 116°; C7-C8-N9-C10 51°; C8-N9-C10-C11 70°; N9-C10-C11-C12 62° | 0.89
- 5: H21-O1-N2-C3 -180°; N2-C3-C4-C5 -66°; C7-C8-N9-C10 158°; C8-N9-C10-C11 180°; N9-C10-C11-C12 68° | 1.00

[SiH3][C@H](Br)CCc1cccs1

- 1: Si1-C2-C4-C5 -178°; C2-C4-C5-C6 57°; C4-C5-C6-C7 -102° | 0.00
- 2: Si1-C2-C4-C5 -178°; C2-C4-C5-C6 59°; C4-C5-C6-C7 75° | 0.68
- 3: Si1-C2-C4-C5 -67°; C2-C4-C5-C6 -56°; C4-C5-C6-C7 114° | 1.29
- 4: Si1-C2-C4-C5 -175°; C2-C4-C5-C6 179°; C4-C5-C6-C7 -88° | 1.73
- 5: Si1-C2-C4-C5 -68°; C2-C4-C5-C6 -59°; C4-C5-C6-C7 -67° | 1.82